Reaction enthalpies from bond strengths, calculated (gas phase, 298.15 K, bond dissociation enthalpies in kcal/mol, ±0.5 kcal/mol):

CSC1CCCSCC1 + ClCl -> CSC1(Cl)CCCSCC1 + Cl; broken C-H in CSC1CCCSCC1 90.2, Cl-Cl in ClCl 57.8; formed C-Cl in CSC1(Cl)CCCSCC1 76.5, H-Cl in Cl 103.0; ΔH 148.0 - 179.5 = -31.5 kcal/mol

CC(=O)NCN=CCO + N -> NO + CC=NCNC(C)=O; broken O-C in CC(=O)NCN=CCO 85.6, N-H in N 107.2; formed O-N in NO 63.6, C-H in CC=NCNC(C)=O 91.7; ΔH 192.8 - 155.3 = 37.5 kcal/mol

Sc1cc(Cl)ccn1 + O -> Oc1cc(Cl)cc(S)n1 + [H][H]; broken C-H in Sc1cc(Cl)ccn1 108.2, O-H in O 118.6; formed C-O in Oc1cc(Cl)cc(S)n1 115.3, H-H in [H][H] 104.1; ΔH 226.8 - 219.4 = 7.4 kcal/mol

C#CC1CCCC1Br + Br -> C#CC1(Br)CCCC1Br + [H][H]; broken C-H in C#CC1CCCC1Br 83.5, Br-H in Br 87.2; formed C-Br in C#CC1(Br)CCCC1Br 52.6, H-H in [H][H] 104.1; ΔH 170.7 - 156.7 = 14.0 kcal/mol